Bonds broken and formed, calculated (isolated molecules, 298.15 K, bond dissociation enthalpies in kJ/mol, ±1.8 kJ/mol)

N#CCCC#N + C → CCC#N + CC#N; broken C-C in N#CCCC#N 309.2, C-H in C 438.0; formed C-C in CCC#N 350.1, C-H in CC#N 403.1; ΔH 747.2 - 753.2 = -6.0 kJ/mol